## Bond strengths, calculated (gas phase, 298.15 K, ±2 kJ/mol)

### CCOC(=O)OCC(C)=O

bond	radicals formed	bond dissociation enthalpy (kJ/mol)
C-O	CC[O] + CC(=O)CO[C]=O	435.1
C-H	[CH2]COC(=O)OCC(C)=O + hydrogen atom, [H]	431.4
C-O	CCO[C]=O + CC(=O)C[O]	422.8
C-H	C[CH]OC(=O)OCC(C)=O + hydrogen atom, [H]	412.4
C-H	[CH2]C(=O)COC(=O)OCC + hydrogen atom, [H]	403.5
C-O	ethyl radical, [CH2]C + CC(=O)COC([O])=O	382.0
C-C	methyl radical, [CH3] + [CH2]OC(=O)OCC(C)=O	381.8
C-H	CCOC(=O)O[CH]C(C)=O + hydrogen atom, [H]	374.8
C-C	CCOC(=O)OC[C]=O + methyl radical, [CH3]	357.9
C-O	CCOC([O])=O + [CH2]C(C)=O	343.1
C-C	[CH2]OC(=O)OCC + acetyl radical, C[C]=O	342.3

### CCOC(=O)OCS(C)(=O)=O

bond	radicals formed	bond dissociation enthalpy (kJ/mol)
C-H	[CH2]S(=O)(=O)COC(=O)OCC + hydrogen atom, [H]	438.7
C-O	CC[O] + CS(=O)(=O)CO[C]=O	435.4
C-H	[CH2]COC(=O)OCS(C)(=O)=O + hydrogen atom, [H]	433.0
C-O	CCO[C]=O + CS(=O)(=O)C[O]	425.5
C-H	CCOC(=O)O[CH]S(C)(=O)=O + hydrogen atom, [H]	416.4
C-H	C[CH]OC(=O)OCS(C)(=O)=O + hydrogen atom, [H]	414.7
C-O	ethyl radical, [CH2]C + CS(=O)(=O)COC([O])=O	387.0
C-C	methyl radical, [CH3] + [CH2]OC(=O)OCS(C)(=O)=O	384.7
C-O	CCOC([O])=O + [CH2]S(C)(=O)=O	366.5
C-S	CCOC(=O)OC[S](=O)=O + methyl radical, [CH3]	301.2
C-S	[CH2]OC(=O)OCC + C[S](=O)=O	281.3

### CN(C)COC(=O)OCO

bond	radicals formed	bond dissociation enthalpy (kJ/mol)
O-H	CN(C)COC(=O)OC[O] + hydrogen atom, [H]	449.6
C-O	CN(C)C[O] + O=[C]OCO	433.7
C-O	[CH2]OC(=O)OCN(C)C + hydroxyl radical, [OH]	422.6
C-H	CN(C)COC(=O)O[CH]O + hydrogen atom, [H]	421.5
C-O	CN(C)CO[C]=O + [O]CO	417.9
C-H	CN(C)[CH]OC(=O)OCO + hydrogen atom, [H]	404.5
C-H	[CH2]N(C)COC(=O)OCO + hydrogen atom, [H]	395.0
C-O	CN(C)COC([O])=O + [CH2]O	387.6
C-O	[CH2]N(C)C + [O]C(=O)OCO	367.4
C-N	C[N]C + [CH2]OC(=O)OCO	354.4
C-N	methyl radical, [CH3] + C[N]COC(=O)OCO	346.7

### COC(=O)COC(=O)OCC(C)(C)C

bond	radicals formed	bond dissociation enthalpy (kJ/mol)
C-O	COC(=O)C[O] + CC(C)(C)CO[C]=O	435.3
C-O	COC(=O)CO[C]=O + CC(C)(C)C[O]	433.7
C-H	[CH2]C(C)(C)COC(=O)OCC(=O)OC + hydrogen atom, [H]	430.3
C-O	methoxy radical, C[O] + CC(C)(C)COC(=O)OC[C]=O	421.5
C-H	[CH2]OC(=O)COC(=O)OCC(C)(C)C + hydrogen atom, [H]	418.3
C-H	COC(=O)COC(=O)O[CH]C(C)(C)C + hydrogen atom, [H]	417.9
C-H	COC(=O)[CH]OC(=O)OCC(C)(C)C + hydrogen atom, [H]	393.8
C-O	COC(=O)COC([O])=O + [CH2]C(C)(C)C	388.6
C-C	CO[C]=O + [CH2]OC(=O)OCC(C)(C)C	382.5
C-O	methyl radical, [CH3] + CC(C)(C)COC(=O)OCC([O])=O	376.2
C-C	[CH2]OC(=O)OCC(=O)OC + tert-butyl radical, C[C](C)C	372.1
C-C	COC(=O)COC(=O)OC[C](C)C + methyl radical, [CH3]	370.8
C-O	[CH2]C(=O)OC + CC(C)(C)COC([O])=O	348.7